**Calculated isomers of C10H12FNOS (isolated molecules, 298.15 K, machine-learned potential, ±0.2 kcal/mol)**

isomer,ΔH relative to the lowest isomer listed (kcal/mol)
C/N=C(/C[S@@](C)=O)c1ccc(F)cc1,0.0
C/N=C(\C[S@@](C)=O)c1ccc(F)cc1,0.7